Computed conformers (isolated molecules, atoms numbered as in the SMILES, hydrogens last, from a machine-learned potential, ±0.4 kJ/mol)

**C[Si](C)(CCN)CO[C@]1(O)Cc2ncccc2[C@H](OC(F)(F)F)C1**

| conformer | shape | relative energy (kJ/mol) |
| --- | --- | --- |
| 1 | C1-Si2-C4-C5 -39°; Si2-C4-C5-N6 -55°; C4-C5-N6-H35 -64°; C1-Si2-C7-O8 61°; Si2-C7-O8-C9 159° | 0.0 |
| 2 | C1-Si2-C4-C5 -176°; Si2-C4-C5-N6 -178°; C4-C5-N6-H35 -59°; C1-Si2-C7-O8 66°; Si2-C7-O8-C9 164° | 2.0 |
| 3 | C1-Si2-C4-C5 -80°; Si2-C4-C5-N6 58°; C4-C5-N6-H35 -81°; C1-Si2-C7-O8 57°; Si2-C7-O8-C9 -172°; hydrogen bond N6-H···O8 2.25 Å | 6.6 |
| 4 | C1-Si2-C4-C5 40°; Si2-C4-C5-N6 55°; C4-C5-N6-H35 -179°; C1-Si2-C7-O8 57°; Si2-C7-O8-C9 172° | 9.4 |
| 5 | C1-Si2-C4-C5 -61°; Si2-C4-C5-N6 -176°; C4-C5-N6-H35 -179°; C1-Si2-C7-O8 62°; Si2-C7-O8-C9 -170° | 10.1 |

**C[Si](C)(CCN)CO[C@]1(O)Cc2ncccc2[C@@H](OC(F)(F)F)C1**

| conformer | shape | relative energy (kJ/mol) |
| --- | --- | --- |
| 1 | C1-Si2-C4-C5 -172°; Si2-C4-C5-N6 166°; C4-C5-N6-H35 177°; C1-Si2-C7-O8 74°; Si2-C7-O8-C9 -177° | 0.0 |
| 2 | C1-Si2-C4-C5 87°; Si2-C4-C5-N6 -55°; C4-C5-N6-H35 -64°; C1-Si2-C7-O8 68°; Si2-C7-O8-C9 -172° | 6.0 |
| 3 | C1-Si2-C4-C5 -37°; Si2-C4-C5-N6 -57°; C4-C5-N6-H35 -67°; C1-Si2-C7-O8 -60°; Si2-C7-O8-C9 -166° | 6.4 |
| 4 | C1-Si2-C4-C5 65°; Si2-C4-C5-N6 90°; C4-C5-N6-H35 59°; C1-Si2-C7-O8 -175°; Si2-C7-O8-C9 150°; hydrogen bond O10-H···N6 1.87 Å | 8.3 |

**C=C[C@H](CC)N/C=C/C(C)=O**

| conformer | shape | relative energy (kJ/mol) |
| --- | --- | --- |
| 1 | C1-C2-C3-C4 -118°; C2-C3-C4-C5 71°; C2-C3-N6-C7 -158°; C3-N6-C7-C8 -6°; C7-C8-C9-C10 -180° | 0.0 |
| 2 | C1-C2-C3-C4 -118°; C2-C3-C4-C5 62°; C2-C3-N6-C7 -72°; C3-N6-C7-C8 -6°; C7-C8-C9-C10 -1° | 1.9 |
| 3 | C1-C2-C3-C4 4°; C2-C3-C4-C5 176°; C2-C3-N6-C7 -129°; C3-N6-C7-C8 -8°; C7-C8-C9-C10 178° | 2.5 |
| 4 | C1-C2-C3-C4 -118°; C2-C3-C4-C5 173°; C2-C3-N6-C7 -73°; C3-N6-C7-C8 -8°; C7-C8-C9-C10 0° | 2.8 |